## Enthalpies of homolysis, calculated (gas phase, 298.15 K, machine-learned potential, ±2 kJ/mol)

### COc1nc(C(C)(C)C)c[nH]1

bond	radicals formed	enthalpy of homolysis (kJ/mol)
C-O	[CH3] (methyl radical) + CC(C)(C)c1c[nH]c([O])n1	228.2
C-O	C[O] (methoxy radical) + CC(C)(C)c1c[nH][c]n1	458.4
C-C	COc1n[c]c[nH]1 + C[C](C)C (tert-butyl radical)	448.8
C-C	COc1nc([C](C)C)c[nH]1 + [CH3] (methyl radical)	319.3
C-H	[CH2]Oc1nc(C(C)(C)C)c[nH]1 + [H] (hydrogen atom)	414.4
C-H	[CH2]C(C)(C)c1c[nH]c(OC)n1 + [H] (hydrogen atom)	429.6
C-H	COc1nc(C(C)(C)C)[c][nH]1 + [H] (hydrogen atom)	503.3
N-H	COC1=NC(C(C)(C)C)=C[N]1 + [H] (hydrogen atom)	359.8

### COCC1CCN1

bond	radicals formed	enthalpy of homolysis (kJ/mol)
C-O	[CH3] (methyl radical) + [O]CC1CCN1	350.4
C-O	C[O] (methoxy radical) + [CH2]C1CCN1	356.2
C-C	[CH2]OC + [CH]1CCN1	351.9
C-H	[CH2]OCC1CCN1 + [H] (hydrogen atom)	402.4
C-H	CO[CH]C1CCN1 + [H] (hydrogen atom)	396.2
C-H	COC[C]1CCN1 + [H] (hydrogen atom)	390.9
C-H	COCC1[CH]CN1 + [H] (hydrogen atom)	427.0
C-H	COCC1C[CH]N1 + [H] (hydrogen atom)	392.8
N-H	COCC1CC[N]1 + [H] (hydrogen atom)	396.9

### C=Cc1ccnc(Cc2ccccc2)c1

bond	radicals formed	enthalpy of homolysis (kJ/mol)
C-C	[CH]=C (vinyl radical) + [c]1ccnc(Cc2ccccc2)c1	483.1
C-C	C=Cc1c[c]ncc1 + [CH2]c1ccccc1 (benzyl radical)	366.1
C-C	[CH2]c1cc(C=C)ccn1 + [c]1ccccc1 (phenyl radical)	384.6
C-H	[CH]=Cc1ccnc(Cc2ccccc2)c1 + [H] (hydrogen atom)	464.9
C-H	C=[C]c1ccnc(Cc2ccccc2)c1 + [H] (hydrogen atom)	434.1
C-H	C=Cc1[c]cnc(Cc2ccccc2)c1 + [H] (hydrogen atom)	473.1
C-H	C=Cc1c[c]nc(Cc2ccccc2)c1 + [H] (hydrogen atom)	449.9
C-H	C=Cc1ccnc([CH]c2ccccc2)c1 + [H] (hydrogen atom)	342.0
C-H	C=Cc1ccnc(Cc2[c]cccc2)c1 + [H] (hydrogen atom)	470.2
C-H	C=Cc1ccnc(Cc2c[c]ccc2)c1 + [H] (hydrogen atom)	470.4
C-H	C=Cc1ccnc(Cc2cc[c]cc2)c1 + [H] (hydrogen atom)	472.1
C-H	C=Cc1[c]c(Cc2ccccc2)ncc1 + [H] (hydrogen atom)	470.6

### O=S(=O)(NC1CNC2SCCCCC12)c1cccc(NO)c1

bond	radicals formed	enthalpy of homolysis (kJ/mol)
N-S	O=[S](=O)c1cccc(NO)c1 + [NH]C1CNC2SCCCCC12	325.0
C-N	[NH]S(=O)(=O)c1cccc(NO)c1 + [CH]1CNC2SCCCCC12	405.3
C-S	O=[S](=O)NC1CNC2SCCCCC12 + ONc1c[c]ccc1	361.2
C-N	O=S(=O)(NC1CNC2SCCCCC12)c1c[c]ccc1 + [NH]O	361.1
N-O	[NH]c1cccc(S(=O)(=O)NC2CNC3SCCCCC23)c1 + [OH] (hydroxyl radical)	218.8
N-H	O=S(=O)([N]C1CNC2SCCCCC12)c1cccc(NO)c1 + [H] (hydrogen atom)	447.9
C-H	O=S(=O)(N[C]1CNC2SCCCCC12)c1cccc(NO)c1 + [H] (hydrogen atom)	411.5
C-H	O=S(=O)(NC1[CH]NC2SCCCCC12)c1cccc(NO)c1 + [H] (hydrogen atom)	389.0
N-H	O=S(=O)(NC1C[N]C2SCCCCC12)c1cccc(NO)c1 + [H] (hydrogen atom)	400.7
C-H	O=S(=O)(NC1CN[C]2SCCCCC21)c1cccc(NO)c1 + [H] (hydrogen atom)	367.7
C-H	O=S(=O)(NC1CNC2S[CH]CCCC12)c1cccc(NO)c1 + [H] (hydrogen atom)	391.6
C-H	O=S(=O)(NC1CNC2SC[CH]CCC12)c1cccc(NO)c1 + [H] (hydrogen atom)	413.0
C-H	O=S(=O)(NC1CNC2SCC[CH]CC12)c1cccc(NO)c1 + [H] (hydrogen atom)	411.4
C-H	O=S(=O)(NC1CNC2SCCC[CH]C12)c1cccc(NO)c1 + [H] (hydrogen atom)	412.3
C-H	O=S(=O)(NC1CNC2SCCCC[C]12)c1cccc(NO)c1 + [H] (hydrogen atom)	391.1
C-H	O=S(=O)(NC1CNC2SCCCCC12)c1[c]ccc(NO)c1 + [H] (hydrogen atom)	487.7
C-H	O=S(=O)(NC1CNC2SCCCCC12)c1c[c]cc(NO)c1 + [H] (hydrogen atom)	476.8
C-H	O=S(=O)(NC1CNC2SCCCCC12)c1cc[c]c(NO)c1 + [H] (hydrogen atom)	480.1
N-H	O=S(=O)(NC1CNC2SCCCCC12)c1cccc([N]O)c1 + [H] (hydrogen atom)	318.7
O-H	[O]Nc1cccc(S(=O)(=O)NC2CNC3SCCCCC23)c1 + [H] (hydrogen atom)	305.6
C-H	O=S(=O)(NC1CNC2SCCCCC12)c1[c]c(NO)ccc1 + [H] (hydrogen atom)	486.2

### O=C1CCC(C(F)(F)F)CC1[N+](=O)[O-]

bond	radicals formed	enthalpy of homolysis (kJ/mol)
C-C	O=C1CC[CH]CC1[N+](=O)[O-] + F[C](F)F	413.7
C-F	O=C1CCC([C](F)F)CC1[N+](=O)[O-] + [F] (fluorine atom)	533.3
C-H	O=C1[CH]CC(C(F)(F)F)CC1[N+](=O)[O-] + [H] (hydrogen atom)	382.6
C-H	O=C1C[CH]C(C(F)(F)F)CC1[N+](=O)[O-] + [H] (hydrogen atom)	418.3
C-H	O=C1CC[C](C(F)(F)F)CC1[N+](=O)[O-] + [H] (hydrogen atom)	421.0
C-H	O=C1CCC(C(F)(F)F)[CH]C1[N+](=O)[O-] + [H] (hydrogen atom)	418.5
C-H	O=C1CCC(C(F)(F)F)C[C]1[N+](=O)[O-] + [H] (hydrogen atom)	394.6
C-N	O=C1[CH]CC(C(F)(F)F)CC1 + O=[N+][O-]	204.8

### C#Cc1cnccc1N

bond	radicals formed	enthalpy of homolysis (kJ/mol)
C-C	[C]#C + Nc1[c]cncc1	597.3
C-N	C#Cc1[c]ccnc1 + [NH2] (amino radical)	459.1
C-H	[C]#Cc1cnccc1N + [H] (hydrogen atom)	528.9
C-H	C#Cc1[c]nccc1N + [H] (hydrogen atom)	451.8
C-H	C#Cc1cn[c]cc1N + [H] (hydrogen atom)	450.5
C-H	C#Cc1cnc[c]c1N + [H] (hydrogen atom)	476.6
N-H	C#Cc1cnccc1[NH] + [H] (hydrogen atom)	403.4

### CC(C)C1NC1S(C)=O

bond	radicals formed	enthalpy of homolysis (kJ/mol)
C-C	[CH3] (methyl radical) + C[CH]C1NC1S(C)=O	363.6
C-C	C[CH]C (isopropyl radical) + CS(=O)C1[CH]N1	402.4
C-S	CC(C)C1[CH]N1 + C[S]=O	260.4
C-S	CC(C)C1NC1[S]=O + [CH3] (methyl radical)	230.0
C-H	[CH2]C(C)C1NC1S(C)=O + [H] (hydrogen atom)	428.9
C-H	C[C](C)C1NC1S(C)=O + [H] (hydrogen atom)	399.3
C-H	CC(C)[C]1NC1S(C)=O + [H] (hydrogen atom)	437.0
N-H	CC(C)C1[N]C1S(C)=O + [H] (hydrogen atom)	410.2
C-H	CC(C)C1N[C]1S(C)=O + [H] (hydrogen atom)	432.2
C-H	[CH2]S(=O)C1NC1C(C)C + [H] (hydrogen atom)	428.1

### COC(=O)C1CC(=O)N(C(=O)OC)C1

bond	radicals formed	enthalpy of homolysis (kJ/mol)
C-O	[CH3] (methyl radical) + COC(=O)N1CC(C([O])=O)CC1=O	372.4
C-O	C[O] (methoxy radical) + COC(=O)N1CC([C]=O)CC1=O	424.6
C-C	CO[C]=O + COC(=O)N1C[CH]CC1=O	379.0
C-N	COC(=O)C1C[N]C(=O)C1 + CO[C]=O	421.8
C-O	COC(=O)C1CC(=O)N([C]=O)C1 + C[O] (methoxy radical)	412.7
C-O	COC(=O)C1CC(=O)N(C([O])=O)C1 + [CH3] (methyl radical)	365.1
C-H	[CH2]OC(=O)C1CC(=O)N(C(=O)OC)C1 + [H] (hydrogen atom)	417.8
C-H	COC(=O)[C]1CC(=O)N(C(=O)OC)C1 + [H] (hydrogen atom)	379.6
C-H	COC(=O)C1[CH]C(=O)N(C(=O)OC)C1 + [H] (hydrogen atom)	405.4
C-H	[CH2]OC(=O)N1CC(C(=O)OC)CC1=O + [H] (hydrogen atom)	418.1
C-H	COC(=O)C1[CH]N(C(=O)OC)C(=O)C1 + [H] (hydrogen atom)	397.6